Enthalpies of isomers of C5H12BrN2OP, computed (isolated molecules, 298.15 K, machine-learned potential, ±0.02 eV)

isomer	enthalpy above the lowest of these (eV)
CP(C)[C@H](N)C(=O)NCBr	0.000
CP(C)[C@]1(Br)N[C@@H](N)CO1	0.601